**Bond dissociation enthalpies, computed (isolated molecules, 298.15 K, from a machine-learned potential, ±0.02 eV)**

CC(=O)NCC(C)Cc1ccccc1:

| bond | radicals formed | bond dissociation enthalpy (eV) |
| --- | --- | --- |
| C-C | [CH3] (methyl radical) + CC(CN[C]=O)Cc1ccccc1 | 3.860 |
| C-N | C[C]=O (acetyl radical) + CC(C[NH])Cc1ccccc1 | 4.208 |
| C-N | CC([NH])=O + [CH2]C(C)Cc1ccccc1 | 4.231 |
| C-C | [CH2]NC(C)=O + C[CH]Cc1ccccc1 | 3.653 |
| C-C | CC(=O)NC[CH]Cc1ccccc1 + [CH3] (methyl radical) | 3.894 |
| C-C | C[CH]CNC(C)=O + [CH2]c1ccccc1 (benzyl radical) | 3.400 |
| C-C | [CH2]C(C)CNC(C)=O + [c]1ccccc1 (phenyl radical) | 4.528 |
| C-H | [CH2]C(=O)NCC(C)Cc1ccccc1 + [H] (hydrogen atom) | 4.319 |
| N-H | CC(=O)[N]CC(C)Cc1ccccc1 + [H] (hydrogen atom) | 4.661 |
| C-H | CC(=O)N[CH]C(C)Cc1ccccc1 + [H] (hydrogen atom) | 4.140 |
| C-H | C[C](CNC(C)=O)Cc1ccccc1 + [H] (hydrogen atom) | 4.223 |
| C-H | [CH2]C(CNC(C)=O)Cc1ccccc1 + [H] (hydrogen atom) | 4.413 |
| C-H | CC(=O)NCC(C)[CH]c1ccccc1 + [H] (hydrogen atom) | 3.801 |
| C-H | CC(=O)NCC(C)Cc1[c]cccc1 + [H] (hydrogen atom) | 4.880 |
| C-H | CC(=O)NCC(C)Cc1c[c]ccc1 + [H] (hydrogen atom) | 4.880 |
| C-H | CC(=O)NCC(C)Cc1cc[c]cc1 + [H] (hydrogen atom) | 4.902 |

CP(C)CBr:

| bond | radicals formed | bond dissociation enthalpy (eV) |
| --- | --- | --- |
| C-P | [CH3] (methyl radical) + C[P]CBr | 3.270 |
| C-P | C[P]C + [CH2]Br | 3.207 |
| C-Br | [CH2]P(C)C + [Br] (bromine atom) | 2.893 |
| C-H | [CH2]P(C)CBr + [H] (hydrogen atom) | 4.272 |
| C-H | CP(C)[CH]Br + [H] (hydrogen atom) | 4.170 |

NCc1cccc(CCc2ccccc2)c1:

| bond | radicals formed | bond dissociation enthalpy (eV) |
| --- | --- | --- |
| C-N | [NH2] (amino radical) + [CH2]c1cccc(CCc2ccccc2)c1 | 3.218 |
| C-C | [CH2]N + [c]1cccc(CCc2ccccc2)c1 | 4.176 |
| C-C | NCc1c[c]ccc1 + [CH2]Cc1ccccc1 | 4.566 |
| C-C | [CH2]c1cccc(CN)c1 + [CH2]c1ccccc1 (benzyl radical) | 2.926 |
| C-C | [CH2]Cc1cccc(CN)c1 + [c]1ccccc1 (phenyl radical) | 4.565 |
| N-H | [NH]Cc1cccc(CCc2ccccc2)c1 + [H] (hydrogen atom) | 4.344 |
| C-H | N[CH]c1cccc(CCc2ccccc2)c1 + [H] (hydrogen atom) | 3.539 |
| C-H | NCc1[c]ccc(CCc2ccccc2)c1 + [H] (hydrogen atom) | 4.887 |
| C-H | NCc1c[c]cc(CCc2ccccc2)c1 + [H] (hydrogen atom) | 4.869 |
| C-H | NCc1cc[c]c(CCc2ccccc2)c1 + [H] (hydrogen atom) | 4.885 |
| C-H | NCc1cccc([CH]Cc2ccccc2)c1 + [H] (hydrogen atom) | 3.912 |
| C-H | NCc1cccc(C[CH]c2ccccc2)c1 + [H] (hydrogen atom) | 3.907 |
| C-H | NCc1cccc(CCc2[c]cccc2)c1 + [H] (hydrogen atom) | 4.874 |
| C-H | NCc1cccc(CCc2c[c]ccc2)c1 + [H] (hydrogen atom) | 4.877 |
| C-H | NCc1cccc(CCc2cc[c]cc2)c1 + [H] (hydrogen atom) | 4.900 |
| C-H | NCc1[c]c(CCc2ccccc2)ccc1 + [H] (hydrogen atom) | 4.879 |

CSC(C)=NO:

| bond | radicals formed | bond dissociation enthalpy (eV) |
| --- | --- | --- |
| C-S | [CH3] (methyl radical) + CC([S])=NO | 2.993 |
| C-S | C[S] + C[C]=NO | 3.513 |
| C-C | CS[C]=NO + [CH3] (methyl radical) | 4.177 |
| N-O | CSC(C)=[N] + [OH] (hydroxyl radical) | 2.605 |
| C-H | [CH2]SC(C)=NO + [H] (hydrogen atom) | 4.141 |
| C-H | [CH2]C(=NO)SC + [H] (hydrogen atom) | 4.016 |
| O-H | CSC(C)=N[O] + [H] (hydrogen atom) | 3.756 |